Computed proton affinities of NCC1CCC(C=O)C1 (gas phase, 298.15 K, from a machine-learned potential, ±2 kJ/mol):

| ion formed | atom | proton affinity (kJ/mol) |
| --- | --- | --- |
| [NH3+]CC1CCC(C=O)C1 | N | 972.1 |